# Conformers, calculated (isolated molecules, atoms numbered as in the SMILES, hydrogens last, ±0.004 eV)

## O=C(N[C@@H]1NC[C@@H]2CCC[C@@H]2N1)N[C@@H](O)C[C@H]1CCCCN1

conformer: shape, relative energy (eV)
- 1: O1-C2-N3-C4 7°; C2-N3-C4-N5 -70°; O1-C2-N13-C14 180°; C2-N13-C14-O15 65°; N13-C14-O15-H39 157°; hydrogen bond N3-H···O15 2.21 Å; hydrogen bond N5-H···O1 2.30 Å; hydrogen bond O15-H···N22 1.91 Å, 0.000
- 2: O1-C2-N3-C4 161°; C2-N3-C4-N5 69°; O1-C2-N13-C14 7°; C2-N13-C14-O15 70°; N13-C14-O15-H39 -65°; hydrogen bond N13-H···N5 2.09 Å, 0.037
- 3: O1-C2-N3-C4 7°; C2-N3-C4-N5 -178°; O1-C2-N13-C14 153°; C2-N13-C14-O15 166°; N13-C14-O15-H39 -52°; hydrogen bond N12-H···O1 2.26 Å; hydrogen bond N22-H···O15 2.17 Å, 0.114
- 4: O1-C2-N3-C4 -15°; C2-N3-C4-N5 -71°; O1-C2-N13-C14 -10°; C2-N13-C14-O15 159°; N13-C14-O15-H39 -59°, 0.140
- 5: O1-C2-N3-C4 -3°; C2-N3-C4-N5 -151°; O1-C2-N13-C14 -169°; C2-N13-C14-O15 130°; N13-C14-O15-H39 -56°; hydrogen bond N3-H···N22 2.05 Å, 0.208

## O=C(N[C@@H]1NC[C@@H]2CCC[C@@H]2N1)N[C@H](O)C[C@H]1CCCCN1

- 1: O1-C2-N3-C4 147°; C2-N3-C4-N5 -163°; O1-C2-N13-C14 -6°; C2-N13-C14-O15 54°; N13-C14-O15-H39 -55°; hydrogen bond N13-H···N12 2.03 Å; hydrogen bond O15-H···O1 2.05 Å, 0.000
- 2: O1-C2-N3-C4 -9°; C2-N3-C4-N5 72°; O1-C2-N13-C14 -5°; C2-N13-C14-O15 -61°; N13-C14-O15-H39 63°; hydrogen bond N12-H···O1 2.23 Å; hydrogen bond O15-H···O1 2.18 Å, 0.008
- 3: O1-C2-N3-C4 148°; C2-N3-C4-N5 -167°; O1-C2-N13-C14 0°; C2-N13-C14-O15 -63°; N13-C14-O15-H39 62°; hydrogen bond N13-H···N12 2.03 Å; hydrogen bond O15-H···O1 2.20 Å, 0.024
- 4: O1-C2-N3-C4 159°; C2-N3-C4-N5 -161°; O1-C2-N13-C14 8°; C2-N13-C14-O15 49°; N13-C14-O15-H39 -58°; hydrogen bond N13-H···N12 2.13 Å; hydrogen bond O15-H···O1 2.03 Å, 0.057
- 5: O1-C2-N3-C4 167°; C2-N3-C4-N5 60°; O1-C2-N13-C14 9°; C2-N13-C14-O15 52°; N13-C14-O15-H39 -60°; hydrogen bond N13-H···N5 2.09 Å; hydrogen bond O15-H···O1 2.09 Å, 0.165